Conformers (computed, isolated molecules, atoms numbered as in the SMILES, hydrogens last, ±0.004 eV)

C[C@@H](n1ccc(/N=C/[C@H]2CCNC2)n1)C(F)(F)F

conformer: shape | energy above the lowest (eV)
1: C1-C2-N3-C4 50°; C5-C6-N7-C8 152°; N7-C8-C9-C10 124°; C1-C2-C15-F16 61° | 0.000
2: C1-C2-N3-C4 -139°; C5-C6-N7-C8 -151°; N7-C8-C9-C10 119°; C1-C2-C15-F16 -57° | 0.000
3: C1-C2-N3-C4 -147°; C5-C6-N7-C8 155°; N7-C8-C9-C10 128°; C1-C2-C15-F16 -58° | 0.008
4: C1-C2-N3-C4 46°; C5-C6-N7-C8 149°; N7-C8-C9-C10 126°; C1-C2-C15-F16 60° | 0.010
5: C1-C2-N3-C4 -147°; C5-C6-N7-C8 151°; N7-C8-C9-C10 121°; C1-C2-C15-F16 62° | 0.012

C[C@@H](n1ccc(/N=C\[C@H]2CCNC2)n1)C(F)(F)F

1: C1-C2-N3-C4 -140°; C5-C6-N7-C8 -137°; N7-C8-C9-C10 144°; C1-C2-C15-F16 62° | 0.000
2: C1-C2-N3-C4 43°; C5-C6-N7-C8 135°; N7-C8-C9-C10 107°; C1-C2-C15-F16 -180° | 0.033
3: C1-C2-N3-C4 45°; C5-C6-N7-C8 138°; N7-C8-C9-C10 104°; C1-C2-C15-F16 61° | 0.034
4: C1-C2-N3-C4 52°; C5-C6-N7-C8 -141°; N7-C8-C9-C10 147°; C1-C2-C15-F16 -58° | 0.052

C[C@@H](n1ccnc1)[C@]12CCCCC[C@@H]1CCC2

1: C1-C2-N3-C4 66°; C1-C2-C8-C9 -175° | 0.000
2: C1-C2-N3-C4 51°; C1-C2-C8-C9 -177° | 0.036
3: C1-C2-N3-C4 -126°; C1-C2-C8-C9 -173° | 0.053
4: C1-C2-N3-C4 -128°; C1-C2-C8-C9 -48° | 0.096

C[C@@H](n1cncn1)[C@]1(B(O)O)CCO[C@H](NO)S1

1: C1-C2-N3-C4 -134°; C1-C2-C8-B9 68°; C2-C8-B9-O10 31°; C8-B9-O10-H25 176°; C8-B9-O11-H26 4°; C2 on C8 equatorial; B9 on C8 axial; N16 on C15 equatorial | 0.000
2: C1-C2-N3-C4 -137°; C1-C2-C8-B9 69°; C2-C8-B9-O10 -159°; C8-B9-O10-H25 -177°; C8-B9-O11-H26 172°; C2 on C8 equatorial; B9 on C8 axial; N16 on C15 equatorial | 0.011
3: C1-C2-N3-C4 46°; C1-C2-C8-B9 -59°; C2-C8-B9-O10 17°; C8-B9-O10-H25 175°; C8-B9-O11-H26 -177°; C2 on C8 equatorial; B9 on C8 axial; N16 on C15 equatorial | 0.058
4: C1-C2-N3-C4 -130°; C1-C2-C8-B9 -173°; C2-C8-B9-O10 -60°; C8-B9-O10-H25 179°; C8-B9-O11-H26 -177°; C2 on C8 equatorial; B9 on C8 axial; N16 on C15 equatorial | 0.139
5: C1-C2-N3-C4 29°; C1-C2-C8-B9 -61°; C2-C8-B9-O10 105°; C8-B9-O10-H25 -179°; C8-B9-O11-H26 2°; C2 on C8 equatorial; B9 on C8 axial; N16 on C15 equatorial | 0.296